# Computed reaction enthalpies from bond strengths (isolated molecules, 298.15 K, bond dissociation enthalpies in kcal/mol, ±0.6 kcal/mol)

O=S(=O)(O)Cc1ccncc1 + OO -> O=S(=O)(O)O + OCc1ccncc1; broken S-C in O=S(=O)(O)Cc1ccncc1 66.8, O-O in OO 50.1; formed S-O in O=S(=O)(O)O 93.0, C-O in OCc1ccncc1 81.9; ΔH 116.9 - 174.9 = -58.0 kcal/mol